**Electron affinities of radicals, calculated (isolated molecules, 298.15 K, machine-learned potential, ±0.5 kcal/mol)**

| radical | anion | electron affinity (kcal/mol) |
| --- | --- | --- |
| CON1CC[N]CC1 | CON1CC[N-]CC1 | 22.5 |
| CC([CH]S(C)(=O)=O)CO | CC([CH-]S(C)(=O)=O)CO | 52.5 |
| [CH2]S(=O)(=O)CC(C)CO | [CH2-]S(=O)(=O)CC(C)CO | 58.3 |
| CC(C[O])CS(C)(=O)=O | CC(C[O-])CS(C)(=O)=O | 61.2 |